## Geometry, computed (gas phase, Å, at the energy minimum)

21
C8H10O2S
C 0.735 2.779 -2.739
H 1.044 3.803 -2.912
H 0.070 0.201 -2.715
O -0.488 -1.241 3.827
H -1.623 -2.174 1.217
S -0.535 1.326 0.674
C -0.054 1.486 -0.979
H -0.106 2.528 -3.387
C -0.255 -1.404 2.651
H 1.001 -2.685 1.477
C 1.099 -1.833 2.151
C -0.170 0.316 -1.671
C -1.343 -1.191 1.604
H -0.813 -1.747 -1.180
H 1.548 -1.024 1.576
C -0.900 -0.354 0.449
H 1.734 -2.087 2.993
O 0.352 2.707 -1.374
H 1.566 2.100 -2.939
H -2.208 -0.770 2.114
C -0.655 -0.736 -0.834
SMILES: COc1ccc(CC(C)=O)s1

18
C6H9NOS
H -0.717 2.133 0.529
H 2.455 -1.072 -3.587
S 0.416 -1.282 0.572
O 1.567 -1.137 -1.783
C -0.287 1.162 0.325
H -1.340 1.104 2.795
H 0.604 1.551 -1.674
H -0.452 -0.321 3.291
H -2.948 -0.383 1.786
H 0.988 -0.069 -3.459
C 1.894 -0.398 -2.949
C 0.428 0.852 -0.874
H 2.505 0.469 -2.695
N -2.345 -0.698 2.535
C 0.862 -0.441 -0.870
C -0.383 0.124 1.200
H -2.145 -1.672 2.343
C -1.104 0.077 2.513
SMILES: COc1ccc(CN)s1

18
C6H8O2S2
H -0.084 2.171 -0.736
S -0.548 -1.380 -0.291
C -0.743 -0.478 3.521
C -0.564 -0.505 1.204
S -0.209 0.188 -2.932
C -0.275 0.087 -1.163
H 1.271 -1.680 -2.758
H -0.366 1.556 1.835
H 1.578 -0.673 -4.202
H 2.120 -0.107 -2.590
O -0.744 -1.235 2.317
C -0.383 0.838 1.032
H -1.558 0.246 3.518
C 1.362 -0.663 -3.136
H 0.209 0.040 3.644
O 0.041 1.613 -3.237
H -0.883 -1.192 4.323
C -0.223 1.174 -0.347
SMILES: COc1ccc([S@](C)=O)s1

16
C5H8OSSi
H 1.480 3.684 -1.238
C -0.591 -0.764 -0.509
H -0.842 -0.973 1.634
C 0.492 0.659 0.942
H -1.337 -3.070 0.500
O -1.340 -1.725 -1.076
H 0.781 1.069 1.898
C -0.391 -0.450 0.808
S 0.286 0.275 -1.569
H 3.342 2.194 -1.144
H 2.425 3.086 0.899
C -2.038 -2.546 -0.151
H -2.596 -3.261 -0.745
C 0.950 1.171 -0.245
Si 2.101 2.599 -0.455
H -2.721 -1.948 0.452
SMILES: COc1ccc([SiH3])s1

26
C11H12NPS
C 2.034 0.828 -0.254
H 0.761 -2.210 -2.781
H 1.819 -1.030 -3.581
S 0.019 -0.728 -0.181
H 2.279 -2.735 -3.539
C 2.289 -3.191 -0.530
C -2.995 3.029 1.656
H 2.792 -4.031 -1.010
C 0.988 1.575 0.340
H -3.260 4.076 1.719
H 3.032 1.206 -0.422
C -0.179 0.861 0.455
H 1.215 -3.375 -0.538
H -4.321 0.179 2.432
C -1.780 2.655 1.100
C -3.584 0.872 2.048
C -2.393 0.394 1.518
C -1.453 1.300 1.026
P 2.745 -1.653 -1.425
C 1.798 -1.935 -2.976
H 2.634 -3.131 0.500
C 1.669 -0.450 -0.601
N -3.900 2.167 2.128
H -1.109 3.409 0.715
H 1.096 2.588 0.697
H -2.198 -0.670 1.504
SMILES: CP(C)c1ccc(-c2ccncc2)s1

18
C7H8NPS
C -0.480 -2.060 1.467
C 1.687 0.689 -0.397
P 0.316 -1.783 -0.165
C -1.162 -1.930 -1.246
H -2.002 -1.332 -0.891
C 0.305 2.485 0.046
H -1.374 -1.452 1.606
S -0.742 1.137 0.249
N -0.560 4.890 0.386
H -0.754 -3.112 1.544
C 1.576 2.096 -0.299
C 0.514 0.023 -0.129
H 2.378 2.796 -0.471
H -1.464 -2.977 -1.281
C -0.164 3.812 0.232
H -0.903 -1.618 -2.256
H 0.232 -1.834 2.259
H 2.598 0.170 -0.656
SMILES: CP(C)c1ccc(C#N)s1